Conformers (calculated, gas phase, atoms numbered as in the SMILES, hydrogens last, machine-learned potential, ±0.4 kJ/mol):

**CC(=O)[C@H]1C=C1CO**

conformer: shape | relative energy (kJ/mol)
1: C1-C2-C4-C5 130°; C5-C6-C7-O8 123°; C6-C7-O8-H16 -35°; hydrogen bond O8-H···O3 2.10 Å | 0.00
2: C1-C2-C4-C5 147°; C5-C6-C7-O8 -2°; C6-C7-O8-H16 58° | 6.82
3: C1-C2-C4-C5 152°; C5-C6-C7-O8 -139°; C6-C7-O8-H16 63° | 11.14

**CC(=O)[C@H]1C=C1Cl**

conformer: shape; relative energy (kJ/mol)
1: C1-C2-C4-C5 -32°; 0.00
2: C1-C2-C4-C5 -115°; 19.10

**CC(=O)[C@H]1C=C1S**

conformer: shape | relative energy (kJ/mol)
1: C1-C2-C4-C5 -26°; C5-C6-S7-H13 -180° | 0.00
2: C1-C2-C4-C5 -29°; C5-C6-S7-H13 0° | 1.08
3: C1-C2-C4-C5 156°; C5-C6-S7-H13 1° | 4.85
4: C1-C2-C4-C5 152°; C5-C6-S7-H13 178° | 5.10